Calculated conformers (isolated molecules, atoms numbered as in the SMILES, hydrogens last, machine-learned potential, ±0.1 kcal/mol)

COc1ccc2ccc(OC(C)=O)nc2c1:

conformer,shape,relative energy (kcal/mol)
1,C1-O2-C3-C4 180°; C8-C9-O10-C11 70°; C9-O10-C11-C12 179°,0.00
2,C1-O2-C3-C4 -180°; C8-C9-O10-C11 97°; C9-O10-C11-C12 175°,0.07
3,C1-O2-C3-C4 1°; C8-C9-O10-C11 -69°; C9-O10-C11-C12 -179°,2.11
4,C1-O2-C3-C4 -180°; C8-C9-O10-C11 146°; C9-O10-C11-C12 -29°,2.12
5,C1-O2-C3-C4 0°; C8-C9-O10-C11 -75°; C9-O10-C11-C12 -178°,2.14

CS[C@@H]1[C@@H](COc2ccccc2)[C@@H]2CCC[C@@H]2C[C@H]1P(C)C:

conformer,shape,relative energy (kcal/mol)
1,C1-S2-C3-C4 -161°; C3-C4-C5-O6 68°; C4-C5-O6-C7 -176°; C5-O6-C7-C8 -1°; C18-C19-P20-C21 -63°,0.00
2,C1-S2-C3-C4 -93°; C3-C4-C5-O6 59°; C4-C5-O6-C7 -178°; C5-O6-C7-C8 178°; C18-C19-P20-C21 -72°,0.18
3,C1-S2-C3-C4 70°; C3-C4-C5-O6 66°; C4-C5-O6-C7 -177°; C5-O6-C7-C8 178°; C18-C19-P20-C21 -162°,0.87
4,C1-S2-C3-C4 69°; C3-C4-C5-O6 -166°; C4-C5-O6-C7 74°; C5-O6-C7-C8 -170°; C18-C19-P20-C21 91°,1.54